Distorted molecules, calculated positions (Å) and forces (eV/Å, ±0.009). Atoms in the order of the SMILES, hydrogens last

# C=CC/C=C/C=C\C(C)=O

Energy above the relaxed shape: 4.353 eV

| atom | x (Å) | y (Å) | z (Å) | Fx (eV/Å) | Fy (eV/Å) | Fz (eV/Å) |
| --- | --- | --- | --- | --- | --- | --- |
| C1 | 3.538 | 2.618 | -1.661 | -1.889 | -3.563 | 0.712 |
| C2 | 2.534 | 1.554 | -1.560 | 4.249 | 4.412 | -0.013 |
| C3 | 1.122 | 1.914 | -1.165 | -1.712 | -1.902 | -2.521 |
| C4 | 0.641 | 1.206 | 0.129 | 8.950 | 10.301 | -4.750 |
| C5 | -0.114 | 0.281 | 0.104 | -7.286 | -5.585 | -7.916 |
| C6 | -0.397 | -0.226 | 1.235 | -4.340 | -9.438 | 13.269 |
| C7 | -1.295 | -1.360 | 1.581 | 0.831 | 2.332 | -3.324 |
| C8 | -2.223 | -2.078 | 0.520 | 1.253 | 1.254 | 4.636 |
| C9 | -3.125 | -3.152 | 1.272 | -0.854 | 1.214 | -2.615 |
| O10 | -2.237 | -1.719 | -0.620 | -0.651 | -0.714 | -1.010 |
| H11 | 3.247 | 3.630 | -1.385 | 0.150 | -0.142 | -0.238 |
| H12 | 4.640 | 2.389 | -1.828 | -1.775 | 0.297 | 0.021 |
| H13 | 2.981 | 0.578 | -1.769 | -1.017 | -0.035 | 0.204 |
| H14 | 0.457 | 1.529 | -2.094 | 1.048 | 0.664 | 2.106 |
| H15 | 0.958 | 2.992 | -1.198 | 0.363 | -0.035 | 0.409 |
| H16 | 1.297 | 1.470 | 0.882 | 0.603 | 0.428 | 2.155 |
| H17 | -0.730 | -0.031 | -0.839 | 1.339 | 0.528 | 1.855 |
| H18 | 0.139 | -0.063 | 2.337 | -0.859 | 0.654 | -3.333 |
| H19 | -1.498 | -1.658 | 2.604 | 0.461 | 0.193 | -0.012 |
| H20 | -2.484 | -3.929 | 1.708 | -0.476 | 0.240 | -0.096 |
| H21 | -3.871 | -2.683 | 1.983 | 1.333 | -0.397 | -0.571 |
| H22 | -3.729 | -3.466 | 0.384 | 0.279 | -0.706 | 1.031 |

# CN(C)C/C(O)=C\c1ccco1

Energy above the relaxed shape: 6.628 eV

| atom | x (Å) | y (Å) | z (Å) | Fx (eV/Å) | Fy (eV/Å) | Fz (eV/Å) |
| --- | --- | --- | --- | --- | --- | --- |
| C1 | -1.957 | -1.474 | 2.162 | 5.812 | -4.093 | 5.747 |
| N2 | -1.827 | -0.924 | 0.985 | -2.233 | 4.875 | -3.753 |
| C3 | -2.419 | 0.488 | 1.158 | -0.030 | -0.540 | -5.171 |
| C4 | -0.498 | -0.876 | 0.424 | -0.690 | 5.939 | 0.973 |
| C5 | -0.598 | -0.419 | -1.007 | 3.204 | -2.562 | -2.579 |
| O6 | -1.617 | -1.313 | -1.631 | 1.497 | 2.556 | 1.553 |
| C7 | 0.643 | 0.021 | -1.769 | -13.823 | -4.946 | -3.308 |
| C8 | 1.667 | 0.669 | -1.312 | -2.263 | -1.202 | -1.658 |
| C9 | 2.367 | 1.408 | -2.108 | 5.600 | 3.960 | -4.284 |
| C10 | 3.490 | 1.668 | -1.293 | -3.410 | -2.408 | 2.526 |
| C11 | 3.167 | 1.002 | -0.118 | 9.062 | 5.127 | -0.466 |
| O12 | 2.160 | 0.333 | -0.155 | -5.211 | -2.855 | 1.249 |
| H13 | -2.848 | -1.678 | 2.580 | -3.656 | 0.603 | 1.013 |
| H14 | -1.234 | -0.895 | 3.009 | -1.680 | -1.511 | -1.512 |
| H15 | -1.627 | -2.581 | 2.119 | 0.436 | 1.399 | 0.168 |
| H16 | -2.388 | 0.887 | 0.017 | 0.024 | -0.351 | 2.611 |
| H17 | -1.784 | 1.143 | 1.753 | -0.242 | -0.181 | 0.419 |
| H18 | -3.517 | 0.448 | 1.346 | 1.121 | -0.075 | 0.581 |
| H19 | -0.117 | -1.793 | 0.554 | 1.789 | -3.381 | 0.118 |
| H20 | 0.150 | -0.070 | 0.982 | -0.932 | -1.564 | -0.558 |
| H21 | -2.179 | -1.389 | -0.808 | 0.215 | -0.299 | -1.031 |
| H22 | 0.172 | 0.045 | -2.949 | 2.261 | 0.212 | 3.196 |
| H23 | 2.512 | 1.710 | -3.266 | -1.635 | -1.049 | 3.013 |
| H24 | 4.303 | 2.202 | -1.401 | 3.791 | 2.596 | -0.792 |
| H25 | 3.803 | 0.958 | 0.689 | 0.990 | -0.249 | 1.944 |

# CC(=O)OC(=O)COc1ccccc1

Energy above the relaxed shape: 10.127 eV

| atom | x (Å) | y (Å) | z (Å) | Fx (eV/Å) | Fy (eV/Å) | Fz (eV/Å) |
| --- | --- | --- | --- | --- | --- | --- |
| C1 | -2.293 | -1.812 | 0.534 | 2.269 | -1.537 | 2.244 |
| C2 | -1.773 | -0.937 | 1.956 | 13.774 | -25.447 | -21.720 |
| O3 | -2.264 | -0.193 | 2.389 | -15.498 | 24.302 | 16.508 |
| O4 | -0.412 | -1.229 | 1.701 | 2.666 | 0.200 | 4.066 |
| C5 | 0.345 | -0.357 | 2.452 | 5.084 | 5.532 | -1.058 |
| O6 | 1.384 | -0.344 | 3.162 | -4.240 | -2.358 | -1.863 |
| C7 | 0.141 | 1.258 | 1.791 | -0.951 | 0.718 | 3.845 |
| O8 | -0.366 | 1.286 | 0.495 | -2.059 | 0.831 | 3.925 |
| C9 | 0.411 | 0.885 | -0.444 | -6.768 | 1.042 | -7.772 |
| C10 | 1.624 | 0.510 | -0.525 | 5.290 | -0.735 | 9.631 |
| C11 | 2.322 | -0.015 | -1.480 | -8.335 | 1.362 | -7.343 |
| C12 | 1.514 | 0.023 | -2.737 | 5.692 | 0.141 | -3.807 |
| C13 | 0.284 | 0.567 | -2.954 | -3.600 | -0.254 | 1.246 |
| C14 | -0.308 | 0.901 | -1.741 | -1.680 | 0.873 | 0.842 |
| H15 | -1.777 | -1.493 | -0.485 | -1.408 | -0.389 | 2.542 |
| H16 | -3.317 | -1.821 | 0.728 | -1.977 | 0.528 | -1.075 |
| H17 | -2.036 | -2.899 | 0.836 | 0.099 | 1.586 | -1.017 |
| H18 | -0.661 | 1.783 | 2.651 | 2.146 | -1.252 | -3.013 |
| H19 | 1.107 | 1.894 | 1.797 | -1.292 | -1.551 | 0.568 |
| H20 | 2.061 | 0.486 | 0.575 | -0.054 | 0.038 | -2.142 |
| H21 | 3.223 | -0.274 | -1.510 | 7.109 | -2.135 | 0.027 |
| H22 | 2.088 | 0.066 | -3.794 | -0.619 | -1.229 | 2.498 |
| H23 | -0.522 | 0.576 | -3.879 | 3.075 | -0.073 | 1.978 |
| H24 | -1.388 | 1.221 | -1.837 | 1.272 | -0.195 | 0.889 |

# C#CCCC(=O)O[C@H](C=C)C(=O)OC

Energy above the relaxed shape: 1.288 eV

| atom | x (Å) | y (Å) | z (Å) | Fx (eV/Å) | Fy (eV/Å) | Fz (eV/Å) |
| --- | --- | --- | --- | --- | --- | --- |
| C1 | 5.141 | -2.641 | -0.579 | -0.047 | 0.036 | -0.016 |
| C2 | 4.165 | -1.999 | -0.877 | 0.039 | -0.042 | 0.016 |
| C3 | 2.969 | -1.224 | -1.197 | 0.015 | -0.004 | -0.009 |
| C4 | 2.211 | -0.833 | 0.065 | -0.010 | 0.006 | 0.000 |
| C5 | 0.982 | -0.031 | -0.252 | 0.037 | 0.061 | 0.107 |
| O6 | 0.604 | 0.274 | -1.354 | -0.025 | -0.046 | -0.044 |
| O7 | 0.332 | 0.323 | 0.874 | 0.356 | -0.010 | 0.090 |
| C8 | -0.890 | 1.025 | 0.654 | -0.485 | -1.170 | -0.065 |
| C9 | -1.416 | 1.424 | 1.994 | 0.015 | -0.080 | -0.162 |
| C10 | -1.788 | 2.669 | 2.282 | 0.015 | -0.014 | -0.014 |
| C11 | -1.876 | -0.044 | -0.040 | -0.030 | 20.545 | -0.613 |
| O12 | -1.853 | -1.100 | 0.010 | 0.160 | -17.494 | 0.637 |
| O13 | -2.803 | 0.817 | -0.687 | 0.391 | -1.798 | 0.333 |
| C14 | -3.808 | 0.033 | -1.344 | 0.014 | 0.375 | -0.044 |
| H15 | 6.003 | -3.207 | -0.328 | 0.011 | -0.005 | 0.000 |
| H16 | 2.318 | -1.803 | -1.851 | -0.001 | -0.002 | -0.007 |
| H17 | 3.247 | -0.329 | -1.752 | -0.002 | 0.004 | 0.000 |
| H18 | 2.840 | -0.248 | 0.737 | -0.001 | -0.003 | 0.004 |
| H19 | 1.899 | -1.715 | 0.624 | 0.013 | -0.011 | 0.008 |
| H20 | -0.722 | 1.892 | 0.019 | -0.189 | -0.212 | -0.164 |
| H21 | -1.499 | 0.627 | 2.723 | -0.002 | 0.016 | 0.048 |
| H22 | -1.704 | 3.461 | 1.550 | -0.006 | -0.008 | -0.001 |
| H23 | -2.187 | 2.924 | 3.251 | -0.012 | 0.004 | 0.021 |
| H24 | -4.486 | 0.750 | -1.794 | -0.081 | -0.097 | -0.046 |
| H25 | -3.351 | -0.595 | -2.103 | -0.059 | -0.022 | -0.079 |
| H26 | -4.327 | -0.593 | -0.623 | -0.118 | -0.030 | -0.004 |

# CS/C(O)=C\C(=O)C[C@H]1CO1

Energy above the relaxed shape: 0.612 eV

| atom | x (Å) | y (Å) | z (Å) | Fx (eV/Å) | Fy (eV/Å) | Fz (eV/Å) |
| --- | --- | --- | --- | --- | --- | --- |
| C1 | 2.227 | -0.754 | 0.620 | -0.012 | 0.010 | -0.006 |
| S2 | 2.052 | 0.190 | 2.145 | -0.027 | -0.012 | -0.019 |
| C3 | 0.333 | 0.437 | 2.306 | 0.237 | -0.149 | 0.289 |
| O4 | -0.078 | 0.390 | 3.597 | 3.260 | -2.151 | 2.670 |
| C5 | -0.602 | 0.657 | 1.357 | -0.101 | 0.007 | 0.000 |
| C6 | -0.354 | 1.021 | -0.031 | 0.039 | 0.052 | 0.014 |
| O7 | 0.730 | 1.379 | -0.467 | -0.002 | -0.008 | -0.007 |
| C8 | -1.547 | 0.940 | -0.967 | -0.033 | -0.031 | 0.001 |
| C9 | -1.477 | -0.302 | -1.825 | 0.005 | 0.023 | 0.016 |
| C10 | -0.233 | -0.791 | -2.408 | 0.012 | -0.011 | -0.017 |
| O11 | -0.810 | -1.436 | -1.261 | -0.002 | -0.001 | 0.002 |
| H12 | 2.444 | -0.089 | -0.207 | 0.009 | 0.005 | -0.009 |
| H13 | 3.046 | -1.446 | 0.793 | 0.022 | -0.023 | 0.001 |
| H14 | 1.308 | -1.303 | 0.425 | 0.009 | 0.004 | 0.010 |
| H15 | 0.737 | -0.144 | 4.221 | -3.418 | 2.298 | -2.931 |
| H16 | -1.630 | 0.596 | 1.687 | -0.001 | -0.014 | -0.011 |
| H17 | -1.543 | 1.818 | -1.612 | 0.006 | 0.008 | -0.004 |
| H18 | -2.480 | 0.930 | -0.402 | 0.010 | -0.005 | 0.002 |
| H19 | -2.399 | -0.554 | -2.337 | -0.006 | -0.008 | -0.009 |
| H20 | 0.684 | -0.253 | -2.210 | -0.005 | 0.005 | 0.006 |
| H21 | -0.272 | -1.376 | -3.318 | -0.002 | 0.001 | 0.002 |

# C#C/C=C\[C@H]1C[C@H]1C#C

Energy above the relaxed shape: 0.346 eV

| atom | x (Å) | y (Å) | z (Å) | Fx (eV/Å) | Fy (eV/Å) | Fz (eV/Å) |
| --- | --- | --- | --- | --- | --- | --- |
| C1 | -3.102 | 0.193 | -2.064 | -1.225 | -0.765 | -0.891 |
| C2 | -2.142 | 0.782 | -1.616 | -1.886 | -1.180 | -0.855 |
| C3 | -1.108 | 1.483 | -1.067 | 3.991 | -0.466 | 2.536 |
| C4 | -0.026 | 0.916 | -0.377 | -2.904 | -0.902 | -1.871 |
| C5 | 0.092 | -0.559 | -0.212 | 1.073 | 1.612 | 0.464 |
| C6 | 1.459 | -1.201 | -0.273 | -0.275 | -0.111 | -0.621 |
| C7 | 0.777 | -1.096 | 1.040 | -0.266 | -0.328 | 0.629 |
| C8 | 1.295 | -0.182 | 2.038 | -0.980 | -1.570 | -1.529 |
| C9 | 1.680 | 0.535 | 2.902 | 1.013 | 1.817 | 1.635 |
| H10 | -3.958 | -0.327 | -2.552 | 1.381 | 0.812 | 0.845 |
| H11 | -1.110 | 2.537 | -1.086 | -0.210 | 1.042 | -0.272 |
| H12 | 0.723 | 1.531 | 0.025 | 0.806 | 0.785 | 0.476 |
| H13 | -0.737 | -1.088 | -0.579 | -0.817 | -0.796 | -0.314 |
| H14 | 1.534 | -2.158 | -0.761 | -0.021 | -0.131 | 0.095 |
| H15 | 2.276 | -0.540 | -0.465 | 0.349 | 0.253 | 0.034 |
| H16 | 0.337 | -2.017 | 1.435 | 0.234 | 0.409 | -0.083 |
| H17 | 2.077 | 1.255 | 3.597 | -0.261 | -0.482 | -0.279 |

# C/N=C(/Cc1ccccc1)NC(C)=O

Energy above the relaxed shape: 7.418 eV

| atom | x (Å) | y (Å) | z (Å) | Fx (eV/Å) | Fy (eV/Å) | Fz (eV/Å) |
| --- | --- | --- | --- | --- | --- | --- |
| C1 | -3.002 | 1.760 | -0.281 | -1.747 | -3.733 | 2.921 |
| N2 | -2.563 | 0.256 | -0.326 | -0.385 | 2.191 | 0.630 |
| C3 | -1.339 | 0.038 | -0.693 | -4.174 | 2.516 | -0.401 |
| C4 | -0.972 | -1.288 | -0.608 | 7.632 | -4.098 | -1.151 |
| C5 | 0.085 | -1.391 | 0.599 | 4.255 | -1.746 | -10.846 |
| C6 | 1.549 | -1.704 | 0.214 | -2.568 | 0.047 | 4.713 |
| C7 | 2.410 | -1.842 | 1.463 | 5.732 | -3.064 | -19.486 |
| C8 | 1.865 | -1.730 | 2.535 | 6.934 | -0.864 | 12.238 |
| C9 | 0.717 | -1.372 | 2.815 | -11.146 | 3.802 | 3.968 |
| C10 | -0.246 | -1.131 | 1.771 | -2.845 | 0.270 | 9.674 |
| N11 | -0.554 | 1.059 | -1.120 | 2.236 | 3.018 | 0.681 |
| C12 | 0.704 | 1.025 | -1.737 | -1.656 | -3.180 | -5.161 |
| C13 | 1.277 | 2.358 | -2.099 | 4.524 | -5.970 | -0.219 |
| O14 | 1.070 | 0.023 | -2.452 | -0.700 | 2.402 | 3.223 |
| H15 | -2.884 | 2.091 | -1.258 | 0.182 | 1.519 | -1.402 |
| H16 | -2.523 | 2.236 | 0.592 | 0.382 | 0.293 | -0.907 |
| H17 | -4.106 | 1.730 | 0.062 | 1.679 | 0.070 | -1.039 |
| H18 | -1.693 | -1.974 | -0.467 | -3.052 | -1.508 | 0.904 |
| H19 | -0.375 | -1.826 | -1.515 | -1.235 | 2.005 | 1.633 |
| H20 | 1.735 | -2.066 | -0.795 | 0.423 | 0.471 | 0.325 |
| H21 | 3.491 | -2.311 | 0.933 | -2.679 | 1.561 | 2.929 |
| H22 | 2.626 | -1.777 | 3.403 | -1.339 | -0.337 | -0.794 |
| H23 | 0.340 | -1.188 | 3.934 | 1.027 | -0.537 | -2.635 |
| H24 | -1.318 | -1.040 | 2.143 | 1.380 | 0.402 | -0.961 |
| H25 | -0.823 | 2.037 | -0.790 | 0.443 | -2.194 | -0.545 |
| H26 | 1.215 | 2.871 | -1.290 | 0.097 | 3.963 | 5.194 |
| H27 | 0.827 | 2.866 | -2.833 | -1.532 | 1.216 | -3.189 |
| H28 | 2.380 | 2.005 | -2.246 | -1.867 | 1.488 | -0.300 |

# N[C@H](CC(=O)O)C(=O)O

Energy above the relaxed shape: 0.394 eV

| atom | x (Å) | y (Å) | z (Å) | Fx (eV/Å) | Fy (eV/Å) | Fz (eV/Å) |
| --- | --- | --- | --- | --- | --- | --- |
| N1 | 1.886 | -0.040 | -0.289 | 0.378 | 1.561 | -0.140 |
| C2 | 0.610 | -0.540 | -0.603 | -0.901 | -0.847 | -0.005 |
| C3 | -0.388 | 0.568 | -0.875 | 0.632 | 0.660 | -0.630 |
| C4 | -0.650 | 1.340 | 0.342 | -2.424 | 3.134 | 0.265 |
| O5 | -0.291 | 1.172 | 1.464 | 0.772 | -0.786 | 0.523 |
| O6 | -1.524 | 2.452 | 0.089 | 1.081 | -1.303 | 0.706 |
| C7 | 0.126 | -1.574 | 0.436 | -2.514 | 2.115 | -2.541 |
| O8 | 0.795 | -2.130 | 1.210 | 1.508 | -1.425 | 1.813 |
| O9 | -1.238 | -1.760 | 0.304 | 0.853 | -0.941 | 1.173 |
| H10 | 2.546 | -0.760 | -0.209 | 0.960 | -1.191 | -0.082 |
| H11 | 1.876 | 0.391 | 0.614 | -0.113 | 0.361 | 0.451 |
| H12 | 0.667 | -1.072 | -1.536 | 0.149 | -0.523 | -0.446 |
| H13 | 0.012 | 1.279 | -1.639 | -0.163 | -0.628 | 0.590 |
| H14 | -1.345 | 0.236 | -1.248 | -0.165 | -0.331 | -0.067 |
| H15 | -1.660 | 2.849 | 0.980 | 0.179 | -0.403 | -0.892 |
| H16 | -1.415 | -2.422 | 1.013 | -0.232 | 0.549 | -0.719 |